Reaction enthalpies from bond strengths, computed (gas phase, 298.15 K, bond dissociation enthalpies in kJ/mol, ±2 kJ/mol):

C#Cc1ccc(Cl)c2ccccc12 + Br -> C#CBr + Clc1cccc2ccccc12
Broken: C-C in C#Cc1ccc(Cl)c2ccccc12 589.5, Br-H in Br 364.7
Formed: C-Br in C#CBr 398.6, C-H in Clc1cccc2ccccc12 475.5
ΔH = 954.2 - 874.1 = 80.1 kJ/mol